Computed torsional profiles of COC1C=CC=CC=C1 (isolated molecules, the rest relaxed at each angle, atoms numbered as in the SMILES, hydrogens last, machine-learned potential, ±0.4 kJ/mol):

{"c1_o2_c3_c4_angle_degrees": 0, "energy_kj_per_mol": 24.2}
{"c1_o2_c3_c4_angle_degrees": 15, "energy_kj_per_mol": 21.5}
{"c1_o2_c3_c4_angle_degrees": 30, "energy_kj_per_mol": 15.6}
{"c1_o2_c3_c4_angle_degrees": 45, "energy_kj_per_mol": 8.1}
{"c1_o2_c3_c4_angle_degrees": 60, "energy_kj_per_mol": 1.9}
{"c1_o2_c3_c4_angle_degrees": 75, "energy_kj_per_mol": 0.0}
{"c1_o2_c3_c4_angle_degrees": 90, "energy_kj_per_mol": 2.4}
{"c1_o2_c3_c4_angle_degrees": 105, "energy_kj_per_mol": 6.0}
{"c1_o2_c3_c4_angle_degrees": 120, "energy_kj_per_mol": 7.6}
{"c1_o2_c3_c4_angle_degrees": 135, "energy_kj_per_mol": 6.1}
{"c1_o2_c3_c4_angle_degrees": 150, "energy_kj_per_mol": 2.5}
{"c1_o2_c3_c4_angle_degrees": 165, "energy_kj_per_mol": 0.1}
{"c1_o2_c3_c4_angle_degrees": 180, "energy_kj_per_mol": 1.6}
{"c1_o2_c3_c4_angle_degrees": 195, "energy_kj_per_mol": 0.1}
{"c1_o2_c3_c4_angle_degrees": 210, "energy_kj_per_mol": 2.5}
{"c1_o2_c3_c4_angle_degrees": 225, "energy_kj_per_mol": 6.1}
{"c1_o2_c3_c4_angle_degrees": 240, "energy_kj_per_mol": 7.6}
{"c1_o2_c3_c4_angle_degrees": 255, "energy_kj_per_mol": 6.0}
{"c1_o2_c3_c4_angle_degrees": 270, "energy_kj_per_mol": 2.4}
{"c1_o2_c3_c4_angle_degrees": 285, "energy_kj_per_mol": 0.0}
{"c1_o2_c3_c4_angle_degrees": 300, "energy_kj_per_mol": 1.9}
{"c1_o2_c3_c4_angle_degrees": 315, "energy_kj_per_mol": 8.1}
{"c1_o2_c3_c4_angle_degrees": 330, "energy_kj_per_mol": 15.6}
{"c1_o2_c3_c4_angle_degrees": 345, "energy_kj_per_mol": 21.5}